# Enthalpies of isomers of C8H16ClN5O2S (calculated, isolated molecules, 298.15 K, machine-learned potential, ±0.3 kcal/mol)

| isomer | enthalpy above the lowest of these (kcal/mol) |
| --- | --- |
| N[C@@]12CNC[C@@H](Cl)S[C@@H]1[C@@H](N/C(O)=N/O)CN2 | 0.0 |
| N[C@@]12CNC[C@@H](Cl)S[C@H]1[C@@H](N/C(O)=N/O)CN2 | 1.3 |
| N[C@@]12CNC[C@@H](Cl)S[C@H]1[C@H](N/C(O)=N\O)CN2 | 3.9 |
| N[C@@]12CNC[C@@H](Cl)S[C@H]1[C@@H](N/C(O)=N\O)CN2 | 5.1 |